Reaction enthalpies from bond strengths, computed (gas phase, 298.15 K, bond dissociation enthalpies in kJ/mol, from a machine-learned potential, ±2 kJ/mol)

OCC1=CCCC1 + OO → OCO + OC1=CCCC1; broken C-C in OCC1=CCCC1 424.7, O-O in OO 209.5; formed C-O in OCO 412.8, C-O in OC1=CCCC1 475.4; ΔH 634.2 - 888.2 = -254.0 kJ/mol